A relaxed molecule, calculated positions (Å). Atoms in no particular order

25
C7H14NO2P
C 2.469 1.748 -0.952
C -1.191 -0.068 1.607
H 2.335 0.558 0.851
H 3.946 1.205 0.534
C -0.409 -1.078 -1.184
H -2.029 0.298 -1.518
C -1.850 -0.696 -1.124
H -2.403 -1.433 -1.703
C -2.296 -2.549 0.974
H -0.240 -0.578 1.446
H 2.678 2.264 1.150
N 0.042 1.231 -1.095
C 2.882 1.426 0.487
P -2.557 -0.773 0.601
H -1.072 0.991 1.384
H -2.540 -2.715 2.024
C 1.010 2.061 -1.032
H -1.273 -2.872 0.783
O 0.000 -2.205 -1.231
H 2.688 0.897 -1.595
O 0.547 -0.091 -1.114
H 3.030 2.606 -1.318
H 0.673 3.090 -1.006
H -1.468 -0.168 2.656
H -2.975 -3.152 0.373

Bonds of each atom but hydrogen, with their lengths:
C1: C13 1.531, C17 1.494, H20 1.089, H22 1.089
C2: H10 1.091, P14 1.837, H15 1.089, H24 1.090
C5: C7 1.492, O19 1.200, O21 1.376
C7: C5 1.492, H6 1.084, H8 1.088, P14 1.866
C9: P14 1.833, H16 1.091, H18 1.090, H25 1.089
N12: C17 1.277, O21 1.415
C13: C1 1.531, H3 1.089, H4 1.088, H11 1.088
P14: C2 1.837, C7 1.866, C9 1.833
C17: C1 1.494, N12 1.277, H23 1.083
O19: C5 1.200
O21: C5 1.376, N12 1.415

Double bonds: C5=O19, N12=C17

SMILES: CC/C=N\OC(=O)CP(C)C

Atoms in the order of the SMILES: C13, C1, C17, N12, O21, C5, O19, C7, P14, C2, C9